Relaxed molecules: computed positions (Å); atoms in no particular order

14
C4H7NOSi
H 0.65 -0.98 -2.18
H -0.28 1.48 -0.77
C -1.29 -0.83 0.33
C 0.42 0.91 -0.16
N -1.14 1.14 1.69
C -0.35 0.12 0.90
C -2.09 -1.60 -0.14
H 1.07 1.62 0.35
H 2.34 0.72 -2.10
Si 1.49 -0.16 -1.29
H -2.79 -2.29 -0.56
O -0.69 1.31 2.79
H 0.33 -0.38 1.59
H 2.33 -1.04 -0.46

Bonds of each atom but hydrogen, with their lengths:
C3: C6 1.45, C7 1.21
C4: H2 1.09, C6 1.53, H8 1.09, Si10 1.89
N5: C6 1.51, O12 1.20
C6: C3 1.45, C4 1.53, N5 1.51, H13 1.09
C7: C3 1.21, H11 1.07
Si10: H1 1.47, C4 1.89, H9 1.47, H14 1.47
O12: N5 1.20

Double bond: N5=O12
Triple bond: C3#C7

SMILES: C#C[C@@H](C[SiH3])N=O

Atoms in the order of the SMILES: C7, C3, C6, C4, Si10, N5, O12

---

13
C4H5BrN2O
C 0.63 -1.05 -1.05
H -0.37 0.71 -1.51
O -0.23 1.91 0.84
H 2.07 1.22 1.55
H -2.18 0.48 0.12
H -2.12 -0.96 -0.95
N 1.35 -1.91 -1.34
H 2.11 -0.18 0.53
C -1.60 -0.39 -0.18
N 1.66 0.67 0.82
C -0.23 0.07 -0.64
C 0.41 0.97 0.43
Br -1.48 -1.55 1.37

Bonds of each atom but hydrogen, with their lengths:
C1: N7 1.16, C11 1.47
O3: C12 1.21
N7: C1 1.16
C9: H5 1.09, H6 1.09, C11 1.52, Br13 1.94
N10: H4 1.00, H8 1.00, C12 1.34
C11: C1 1.47, H2 1.09, C9 1.52, C12 1.54
C12: O3 1.21, N10 1.34, C11 1.54
Br13: C9 1.94

Double bond: O3=C12
Triple bond: C1#N7

SMILES: N#C[C@@H](CBr)C(N)=O

Atoms in the order of the SMILES: N7, C1, C11, C9, Br13, C12, N10, O3

---

17
C5H7NO4
H 0.30 -0.45 -0.89
O 1.98 -0.10 1.69
C -2.18 -0.30 0.43
C 1.03 -0.55 1.11
N -2.20 -1.65 -0.11
H 2.39 2.35 -1.25
H 1.92 0.79 -1.96
O -3.30 -2.15 -0.28
H 2.85 0.84 -0.44
H -3.16 0.01 0.76
H -1.24 1.48 0.84
O 0.87 1.45 -0.29
C 2.08 1.34 -1.02
C -1.11 0.48 0.44
O -1.13 -2.20 -0.35
H 0.61 -1.54 1.35
C 0.30 0.20 -0.01

Bonds of each atom but hydrogen, with their lengths:
O2: C4 1.20
C3: N5 1.45, H10 1.08, C14 1.32
C4: O2 1.20, H16 1.10, C17 1.53
N5: C3 1.45, O8 1.22, O15 1.23
O8: N5 1.22
O12: C13 1.42, C17 1.40
C13: H6 1.08, H7 1.10, H9 1.09, O12 1.42
C14: C3 1.32, H11 1.08, C17 1.51
O15: N5 1.23
C17: H1 1.09, C4 1.53, O12 1.40, C14 1.51

Double bonds: O2=C4, C3=C14, N5=O15

SMILES: CO[C@@H](C=O)/C=C\[N+](=O)[O-]

Atoms in the order of the SMILES: C13, O12, C17, C4, O2, C14, C3, N5, O15, O8

---

28
C9H16NOP
H 0.75 -2.50 -0.88
H -2.81 -0.57 2.31
C 0.62 -1.63 -1.53
H 4.04 -0.44 -0.45
H 1.46 2.47 1.85
C 1.31 -0.23 0.81
C -2.70 0.35 -0.96
O -0.29 1.63 1.11
H -3.17 -1.42 0.04
H -4.24 -0.07 0.40
H 0.87 -1.90 -2.55
H 1.36 -1.25 1.19
H 3.23 -2.01 -0.34
C 0.80 2.53 0.98
C -2.26 0.93 -1.92
H 0.35 3.52 0.94
C -0.07 0.29 1.10
H 1.36 2.35 0.07
N -1.02 -0.54 1.29
H 3.64 -1.33 -1.92
C -3.20 -0.35 0.22
H 2.07 0.37 1.30
C 3.30 -1.09 -0.91
H -1.87 1.44 -2.77
C -2.37 -0.04 1.47
P 1.68 -0.23 -1.01
H -0.42 -1.32 -1.50
H -2.40 1.03 1.68

Bonds of each atom but hydrogen, with their lengths:
C3: H1 1.09, H11 1.08, P26 1.83, H27 1.09
C6: H12 1.09, C17 1.50, H22 1.09, P26 1.86
C7: C15 1.20, C21 1.46
O8: C14 1.42, C17 1.36
C14: H5 1.09, O8 1.42, H16 1.09, H18 1.08
C15: C7 1.20, H24 1.07
C17: C6 1.50, O8 1.36, N19 1.28
N19: C17 1.28, C25 1.45
C21: C7 1.46, H9 1.09, H10 1.09, C25 1.53
C23: H4 1.09, H13 1.08, H20 1.09, P26 1.84
C25: H2 1.09, N19 1.45, C21 1.53, H28 1.09
P26: C3 1.83, C6 1.86, C23 1.84

Double bond: C17=N19
Triple bond: C7#C15

SMILES: C#CCC/N=C(/CP(C)C)OC

Atoms in the order of the SMILES: C15, C7, C21, C25, N19, C17, C6, P26, C3, C23, O8, C14

---

21
C5H9F3O3S
F 1.12 0.51 3.91
H 0.89 -0.75 -0.65
C 0.62 1.35 -0.11
H 0.38 1.89 1.95
C 0.26 1.02 1.32
H -0.76 0.64 1.40
C 0.99 -0.46 2.99
H -2.18 -1.67 -2.92
H 1.65 1.69 -0.14
H -0.66 -2.30 -2.22
H -0.61 -1.08 -3.55
C 0.48 0.17 -1.08
H 0.97 0.39 -2.02
O 1.18 -0.01 1.74
O -1.88 -0.65 -0.30
H -0.01 2.17 -0.45
F -0.22 -0.99 3.16
C -1.14 -1.43 -2.67
O -1.74 1.04 -2.12
S -1.23 -0.14 -1.47
F 1.89 -1.39 3.23

Bonds of each atom but hydrogen, with their lengths:
F1: C7 1.34
C3: C5 1.51, H9 1.09, C12 1.53, H16 1.09
C5: C3 1.51, H4 1.08, H6 1.09, O14 1.44
C7: F1 1.34, O14 1.34, F17 1.33, F21 1.32
C12: H2 1.10, C3 1.53, H13 1.08, S20 1.78
O14: C5 1.44, C7 1.34
O15: S20 1.43
F17: C7 1.33
C18: H8 1.10, H10 1.09, H11 1.09, S20 1.76
O19: S20 1.44
S20: C12 1.78, O15 1.43, C18 1.76, O19 1.44
F21: C7 1.32

Double bonds: O15=S20, O19=S20

SMILES: CS(=O)(=O)CCCOC(F)(F)F

Atoms in the order of the SMILES: C18, S20, O19, O15, C12, C3, C5, O14, C7, F21, F17, F1

---

19
C7H8N2O2
O 3.63 -0.54 -0.74
C 0.57 -1.38 -2.29
C 1.42 -0.04 -0.01
H -2.49 2.35 1.81
C -0.35 -0.87 -1.45
N -0.93 0.32 0.53
H 1.77 0.47 0.87
N 1.90 -1.25 -2.02
H -1.40 -0.97 -1.68
H -2.91 0.67 2.17
C -0.82 1.03 1.71
H -1.87 0.14 0.22
H 0.32 -1.92 -3.19
H 2.59 -1.65 -2.63
H -2.01 1.65 3.36
C 0.09 -0.17 -0.28
C -2.15 1.44 2.30
C 2.42 -0.60 -0.90
O 0.24 1.32 2.22

Bonds of each atom but hydrogen, with their lengths:
O1: C18 1.22
C2: C5 1.35, N8 1.36, H13 1.08
C3: H7 1.08, C16 1.36, C18 1.45
C5: C2 1.35, H9 1.08, C16 1.43
N6: C11 1.38, H12 1.01, C16 1.39
N8: C2 1.36, H14 1.00, C18 1.40
C11: N6 1.38, C17 1.51, O19 1.21
C16: C3 1.36, C5 1.43, N6 1.39
C17: H4 1.09, H10 1.09, C11 1.51, H15 1.09
C18: O1 1.22, C3 1.45, N8 1.40
O19: C11 1.21

Double bonds: O1=C18, C11=O19
Aromatic bonds: C2:C5, C2:N8, C3:C16, C3:C18, C5:C16, N8:C18

SMILES: CC(=O)Nc1cc[nH]c(=O)c1

Atoms in the order of the SMILES: C17, C11, O19, N6, C16, C5, C2, N8, C18, O1, C3